# Bonds broken and formed (computed, isolated molecules, 298.15 K, bond dissociation enthalpies in kcal/mol, ±0.5 kcal/mol)

C=CC1CO1 + OO -> C=CO + OC1CO1: ΔH -57.7 kcal/mol
  broken: C-C in C=CC1CO1 107.4, O-O in OO 50.1
  formed: C-O in C=CO 109.7, C-O in OC1CO1 105.5

CCCNC(=O)C(N)CN + Cl -> NCl + CCCNC(=O)CCN: ΔH 31.3 kcal/mol
  broken: N-C in CCCNC(=O)C(N)CN 85.7, Cl-H in Cl 103.0
  formed: N-Cl in NCl 61.3, C-H in CCCNC(=O)CCN 96.1